# Conformers (calculated, isolated molecules, atoms numbered as in the SMILES, hydrogens last, ±0.1 kcal/mol)

## C=CN1C[C@@]2(C(C)(C)C)[C@H](C(=O)S)C[C@@H]2S1

conformer	shape	relative energy (kcal/mol)
1	C1-C2-N3-C4 19°; C4-C5-C6-C7 80°; C5-C10-C11-O12 -90°; C10-C11-S13-H32 -178°	0.00
2	C1-C2-N3-C4 -154°; C4-C5-C6-C7 81°; C5-C10-C11-O12 -91°; C10-C11-S13-H32 -178°	1.11
3	C1-C2-N3-C4 19°; C4-C5-C6-C7 -157°; C5-C10-C11-O12 70°; C10-C11-S13-H32 -176°	1.57
4	C1-C2-N3-C4 -154°; C4-C5-C6-C7 -36°; C5-C10-C11-O12 -95°; C10-C11-S13-H32 -5°	2.18
5	C1-C2-N3-C4 -154°; C4-C5-C6-C7 -155°; C5-C10-C11-O12 71°; C10-C11-S13-H32 -176°	2.63

## C=CN1C[C@]2(F)CCCC[C@H]2CC[C@H]1B(O)O

conformer	shape	relative energy (kcal/mol)
1	C1-C2-N3-C4 156°; C13-C14-B15-O16 165°; C14-B15-O16-H37 -4°; C14-B15-O17-H38 -176°; C4 on C5 equatorial; F6 on C5 axial; C12 on C11 equatorial	0.00
2	C1-C2-N3-C4 -9°; C13-C14-B15-O16 -20°; C14-B15-O16-H37 -176°; C14-B15-O17-H38 -4°; C4 on C5 equatorial; F6 on C5 axial; C12 on C11 equatorial	0.82
3	C1-C2-N3-C4 4°; C13-C14-B15-O16 -22°; C14-B15-O16-H37 -176°; C14-B15-O17-H38 -4°; C4 on C5 equatorial; F6 on C5 axial; C12 on C11 equatorial	2.55
4	C1-C2-N3-C4 4°; C13-C14-B15-O16 -25°; C14-B15-O16-H37 -176°; C14-B15-O17-H38 179°; C4 on C5 equatorial; F6 on C5 axial; C12 on C11 equatorial	6.31
5	C1-C2-N3-C4 -159°; C13-C14-B15-O16 -13°; C14-B15-O16-H37 -175°; C14-B15-O17-H38 180°; C4 on C5 equatorial; F6 on C5 axial; C12 on C11 equatorial	8.96

## C=CN1C[C@]2(F)CCCC[C@@H]2CC[C@H]1B(O)O

conformer	shape	relative energy (kcal/mol)
1	C1-C2-N3-C4 169°; C13-C14-B15-O16 117°; C14-B15-O16-H37 7°; C14-B15-O17-H38 179°; C4 on C5 equatorial; F6 on C5 axial; C12 on C11 axial	0.00
2	C1-C2-N3-C4 -156°; C13-C14-B15-O16 163°; C14-B15-O16-H37 -11°; C14-B15-O17-H38 -176°; C4 on C5 equatorial; F6 on C5 axial; C12 on C11 axial	0.38
3	C1-C2-N3-C4 -173°; C13-C14-B15-O16 156°; C14-B15-O16-H37 6°; C14-B15-O17-H38 3°; C4 on C5 equatorial; F6 on C5 axial; C12 on C11 axial	3.01
4	C1-C2-N3-C4 -156°; C13-C14-B15-O16 -6°; C14-B15-O16-H37 -176°; C14-B15-O17-H38 -179°; C4 on C5 equatorial; F6 on C5 axial; C12 on C11 axial	5.99

## C=CN1C[C@H]2C[C@]3(C(F)F)CCCC[C@H]3N[C@@H]2[C@H](C(N)=O)C1

conformer	shape	relative energy (kcal/mol)
1	C1-C2-N3-C4 -9°; C6-C7-C8-F9 62°; C17-C18-C19-N20 82°; C18-C19-N20-H44 -169°	0.00
2	C1-C2-N3-C4 147°; C6-C7-C8-F9 60°; C17-C18-C19-N20 109°; C18-C19-N20-H44 -22°	1.82
3	C1-C2-N3-C4 -9°; C6-C7-C8-F9 -61°; C17-C18-C19-N20 84°; C18-C19-N20-H44 -169°	3.27
4	C1-C2-N3-C4 -9°; C6-C7-C8-F9 -62°; C17-C18-C19-N20 107°; C18-C19-N20-H44 175°	3.34
5	C1-C2-N3-C4 11°; C6-C7-C8-F9 -63°; C17-C18-C19-N20 40°; C18-C19-N20-H44 -177°; hydrogen bond N20-H···N16 2.22 Å	5.90